# Geometry (calculated, gas phase, Å, at the energy minimum)

## CS[C@@]1(OC(=O)c2nnn[nH]2)CC[C@](O)(C(=O)O)C[C@@H](NN)C1, C11H18N6O5S

Rotational constants (GHz): 0.368, 0.145, 0.134

41
CS[C@@]1(OC(=O)c2nnn[nH]2)CC[C@](O)(C(=O)O)C[C@@H](NN)C1
C 2.4471 -0.3076 -3.1678
S 1.4020 0.9860 -2.4799
C 0.5542 0.0998 -1.1310
O 0.0297 -1.0906 -1.8021
C -0.6778 -2.0037 -1.1659
O -1.0910 -1.9751 -0.0321
C -0.9486 -3.1656 -2.0436
N -0.5735 -3.3928 -3.2820
N -1.0862 -4.6085 -3.5972
N -1.7452 -5.1087 -2.6004
N -1.6674 -4.2117 -1.6157
C 1.5275 -0.3045 -0.0263
C 1.8893 0.8739 0.8732
C 0.8378 1.2423 1.9530
O 0.6280 2.6573 1.9701
C 1.4027 0.8410 3.3205
O 1.7681 -0.2791 3.5574
O 1.4384 1.8240 4.2208
C -0.4983 0.5100 1.8187
C -1.3162 0.9064 0.5956
N -1.9101 2.2381 0.8558
N -2.9758 2.1240 1.8008
C -0.5449 1.0799 -0.7158
H 2.9117 0.1352 -4.0458
H 1.8471 -1.1610 -3.4708
H 3.2287 -0.6094 -2.4753
H -2.0930 -4.3642 -0.7166
H 1.1089 -1.1156 0.5656
H 2.4302 -0.6944 -0.4946
H 2.8317 0.6420 1.3663
H 2.0605 1.7618 0.2646
H -0.2705 2.8210 1.6280
H 1.1076 2.6107 3.7522
H -0.3252 -0.5609 1.8291
H -1.1111 0.7385 2.6925
H -2.1077 0.1649 0.4674
H -2.2505 2.6206 -0.0210
H -3.8369 1.8476 1.3413
H -3.1199 3.0316 2.2198
H -0.0505 2.0553 -0.6624
H -1.2512 1.1413 -1.5464

## C=C/C=C/C(=O)CCC=C, C9H12O

Rotational constants (GHz): 2.841, 0.518, 0.472

22
C=C/C=C/C(=O)CCC=C
C -3.2744 0.9228 2.8380
C -3.1191 0.7382 1.5211
C -1.8848 0.2554 0.9330
C -1.7181 0.0635 -0.3866
C -0.4792 -0.4347 -1.0158
O -0.4371 -0.5823 -2.2241
C 0.7083 -0.7749 -0.1370
C 1.9604 -1.1333 -0.9323
C 2.5478 0.0501 -1.6374
C 3.7424 0.5678 -1.3537
H -4.2043 1.2830 3.2510
H -2.4678 0.7144 3.5283
H -3.9369 0.9514 0.8431
H -1.0716 0.0457 1.6187
H -2.5253 0.2679 -1.0800
H 0.4105 -1.6109 0.5019
H 0.9116 0.0660 0.5295
H 1.7004 -1.9013 -1.6619
H 2.7026 -1.5536 -0.2525
H 1.9379 0.4986 -2.4123
H 4.3749 0.1364 -0.5880
H 4.1218 1.4298 -1.8829

## C=C/C=C\C(=O)CCC=C, C9H12O

Rotational constants (GHz): 3.469, 0.528, 0.497

22
C=C/C=C\C(=O)CCC=C
C 3.0053 -0.0061 3.3263
C 2.2357 0.0098 2.2289
C 1.4705 1.1905 1.8741
C 0.6527 1.3547 0.8152
C 0.3528 0.3486 -0.2297
O 0.8735 -0.7506 -0.2784
C -0.6539 0.7945 -1.2707
C -1.0638 -0.3061 -2.2420
C -1.8991 -1.3626 -1.5868
C -3.1725 -1.6023 -1.8971
H 3.5783 -0.8797 3.5990
H 3.0758 0.8590 3.9730
H 2.1663 -0.8519 1.5834
H 1.5746 2.0310 2.5531
H 0.1479 2.3064 0.7047
H -0.2015 1.6355 -1.8059
H -1.5263 1.2027 -0.7535
H -0.1597 -0.7583 -2.6529
H -1.6221 0.1359 -3.0681
H -1.4162 -1.9434 -0.8101
H -3.7412 -2.3682 -1.3902
H -3.6771 -1.0393 -2.6722

## CC#CC=C=CCC(F)F, C8H8F2

Rotational constants (GHz): 2.469, 0.428, 0.396

18
CC#CC=C=CCC(F)F
C 1.9887 -2.4543 -2.7962
C 1.0438 -2.1748 -1.7206
C 0.2710 -1.9340 -0.8239
C -0.6626 -1.6899 0.2278
C -0.6431 -0.6092 0.9779
C -0.6456 0.4604 1.7268
C -1.3986 1.7140 1.3755
C -0.4585 2.8658 1.1311
F 0.2518 3.1342 2.2609
F -1.1691 3.9851 0.8343
H 2.1515 -1.5668 -3.4048
H 2.9485 -2.7703 -2.3915
H 1.6138 -3.2462 -3.4413
H -1.4221 -2.4410 0.4115
H -0.0642 0.4670 2.6417
H -2.0638 2.0071 2.1888
H -1.9936 1.5631 0.4771
H 0.2522 2.6898 0.3249

## COc1ncc2c(n1)CCCC2, C9H12N2O

Rotational constants (GHz): 2.154, 0.633, 0.501

24
COc1ncc2c(n1)CCCC2
C 2.8252 -2.7841 -0.8183
O 1.4340 -3.0844 -0.8749
C 0.5979 -2.0818 -0.5841
N -0.6922 -2.4211 -0.6585
C -1.5398 -1.4410 -0.3810
C -1.1531 -0.1462 -0.0342
C 0.2176 0.0743 0.0132
N 1.0999 -0.8998 -0.2636
C 0.7915 1.4072 0.4010
C -0.2380 2.5273 0.3202
C -1.5314 2.1051 1.0067
C -2.1601 0.9356 0.2582
H 3.1140 -2.4733 0.1831
H 3.3261 -3.7067 -1.0902
H 3.0785 -1.9911 -1.5182
H -2.5934 -1.6959 -0.4326
H 1.6595 1.6039 -0.2274
H 1.1650 1.3201 1.4253
H 0.1650 3.4334 0.7720
H -0.4482 2.7578 -0.7277
H -2.2354 2.9356 1.0545
H -1.3110 1.8080 2.0357
H -2.5787 1.3007 -0.6841
H -2.9928 0.5162 0.8251